Computed bond dissociation enthalpies (isolated molecules, 298.15 K, ±0.02 eV):

**O=C(O)c1ccnnn1**

bond	radicals formed	bond dissociation enthalpy (eV)
C-H	O=C(O)c1[c]cnnn1 + hydrogen atom, [H]	4.977
O-H	[O]C(=O)c1ccnnn1 + hydrogen atom, [H]	4.951
C-O	O=[C]c1ccnnn1 + hydroxyl radical, [OH]	4.916
C-H	O=C(O)c1c[c]nnn1 + hydrogen atom, [H]	4.733
C-C	O=[C]O + [c]1ccnnn1	4.318

**COCN1CCN=N1**

bond	radicals formed	bond dissociation enthalpy (eV)
C-H	[CH2]OCN1CCN=N1 + hydrogen atom, [H]	4.185
C-H	CO[CH]N1CCN=N1 + hydrogen atom, [H]	4.136
C-H	COCN1[CH]CN=N1 + hydrogen atom, [H]	3.938
C-O	methyl radical, [CH3] + [O]CN1CCN=N1	3.668
C-O	methoxy radical, C[O] + [CH2]N1CCN=N1	3.571
C-H	COCN1C[CH]N=N1 + hydrogen atom, [H]	3.556
C-N	[CH2]OC + C1CN=N[N]1	3.442

**NC(=O)COS(=O)(=O)O**

bond	radicals formed	bond dissociation enthalpy (eV)
N-H	[NH]C(=O)COS(=O)(=O)O + hydrogen atom, [H]	5.021
O-H	NC(=O)COS([O])(=O)=O + hydrogen atom, [H]	4.930
C-N	amino radical, [NH2] + O=[C]COS(=O)(=O)O	4.520
O-S	NC(=O)CO[S](=O)=O + hydroxyl radical, [OH]	4.239
C-H	NC(=O)[CH]OS(=O)(=O)O + hydrogen atom, [H]	4.050
C-C	N[C]=O + [CH2]OS(=O)(=O)O	3.984
C-O	[CH2]C(N)=O + [O]S(=O)(=O)O	3.883
O-S	NC(=O)C[O] + O=[S](=O)O	3.742

**C=Cc1cc(F)ccn1**

bond	radicals formed	bond dissociation enthalpy (eV)
C-F	C=Cc1c[c]ccn1 + fluorine atom, [F]	5.477
C-H	C=Cc1cc(F)[c]cn1 + hydrogen atom, [H]	5.042
C-H	C=Cc1[c]c(F)ccn1 + hydrogen atom, [H]	5.002
C-C	vinyl radical, [CH]=C + Fc1c[c]ncc1	4.898
C-H	[CH]=Cc1cc(F)ccn1 + hydrogen atom, [H]	4.832
C-H	C=Cc1cc(F)c[c]n1 + hydrogen atom, [H]	4.650
C-H	C=[C]c1cc(F)ccn1 + hydrogen atom, [H]	4.625

**CC=NCS**

bond	radicals formed	bond dissociation enthalpy (eV)
C-H	C[C]=NCS + hydrogen atom, [H]	4.225
C-C	methyl radical, [CH3] + [CH]=NCS	3.987
C-H	[CH2]C=NCS + hydrogen atom, [H]	3.936
S-H	CC=NC[S] + hydrogen atom, [H]	3.792
C-H	CC=N[CH]S + hydrogen atom, [H]	3.580
C-N	CC=[N] + [CH2]S	2.963
C-S	[CH2]N=CC + sulfanyl radical, [SH]	2.721

**COc1cccc(O)n1**

bond	radicals formed	bond dissociation enthalpy (eV)
C-H	COc1cc[c]c(O)n1 + hydrogen atom, [H]	5.046
C-H	COc1[c]ccc(O)n1 + hydrogen atom, [H]	5.044
C-O	COc1ccc[c]n1 + hydroxyl radical, [OH]	4.976
C-H	COc1c[c]cc(O)n1 + hydrogen atom, [H]	4.889
C-O	methoxy radical, C[O] + Oc1ccc[c]n1	4.543
C-H	[CH2]Oc1cccc(O)n1 + hydrogen atom, [H]	4.266
O-H	COc1cccc([O])n1 + hydrogen atom, [H]	3.965
C-O	methyl radical, [CH3] + [O]c1cccc(O)n1	3.006

**OCCCOCCCO**

bond	radicals formed	bond dissociation enthalpy (eV)
O-H	[O]CCCOCCCO + hydrogen atom, [H]	4.620
C-H	OC[CH]COCCCO + hydrogen atom, [H]	4.357
C-H	OCC[CH]OCCCO + hydrogen atom, [H]	4.151
C-O	hydroxyl radical, [OH] + [CH2]CCOCCCO	4.105
C-H	O[CH]CCOCCCO + hydrogen atom, [H]	4.036
C-C	[CH2]CO + [CH2]OCCCO	3.831
C-O	[CH2]CCO + [O]CCCO	3.819
C-C	[CH2]O + [CH2]COCCCO	3.813

**NNc1nccnn1**

bond	radicals formed	bond dissociation enthalpy (eV)
C-H	NNc1nc[c]nn1 + hydrogen atom, [H]	4.787
C-H	NNc1n[c]cnn1 + hydrogen atom, [H]	4.553
C-N	[NH]N + [c]1nccnn1	3.995
N-H	[NH]Nc1nccnn1 + hydrogen atom, [H]	3.559
N-H	N[N]c1nccnn1 + hydrogen atom, [H]	3.433
N-N	amino radical, [NH2] + [NH]c1nccnn1	2.908